Proton affinities (computed, gas phase, 298.15 K, ±0.019 eV):

CO[SiH2]C#N:

{"ion_formed": "CO[SiH2]C#[NH+]", "atom": "N", "proton_affinity_ev": 8.192}
{"ion_formed": "C[OH+][SiH2]C#N", "atom": "O", "proton_affinity_ev": 7.596}

C#CCC(=O)C=CCC:

{"ion_formed": "C#CCC(=[OH+])C=CCC", "atom": "O", "proton_affinity_ev": 9.060}